# Reaction enthalpies from bond strengths, calculated (isolated molecules, 298.15 K, bond dissociation enthalpies in kJ/mol, machine-learned potential, ±2 kJ/mol)

COC(C)CCSC + Cl → COC(C)Cl + CCSC: ΔH 12.0 kJ/mol
  broken: C-C in COC(C)CCSC 355.8, Cl-H in Cl 431.1
  formed: C-Cl in COC(C)Cl 354.7, C-H in CCSC 420.2